# Calculated conformers (isolated molecules, atoms numbered as in the SMILES, hydrogens last, ±0.4 kJ/mol)

## C=CC[P@@](C)[C@H](OC(=O)c1noc(C)n1)O[C@@H]1CCCNC1

conformer: shape, ΔE (kJ/mol)
1: C1-C2-C3-P4 -111°; C2-C3-P4-C5 76°; C3-P4-C6-O7 -49°; P4-C6-O7-C8 162°; C6-O7-C8-O9 -1°; O16 on C17 axial, 0.0
2: C1-C2-C3-P4 101°; C2-C3-P4-C5 -54°; C3-P4-C6-O7 -172°; P4-C6-O7-C8 140°; C6-O7-C8-O9 7°; O16 on C17 equatorial, 1.2
3: C1-C2-C3-P4 -110°; C2-C3-P4-C5 78°; C3-P4-C6-O7 70°; P4-C6-O7-C8 137°; C6-O7-C8-O9 0°; O16 on C17 equatorial, 1.7
4: C1-C2-C3-P4 -110°; C2-C3-P4-C5 79°; C3-P4-C6-O7 -47°; P4-C6-O7-C8 162°; C6-O7-C8-O9 -1°; O16 on C17 equatorial, 2.0
5: C1-C2-C3-P4 -112°; C2-C3-P4-C5 77°; C3-P4-C6-O7 -167°; P4-C6-O7-C8 116°; C6-O7-C8-O9 -2°; O16 on C17 equatorial, 3.0

## C=CC[P@@](C)[C@@H]1C[C@@H](F)[C@H](F)CO1

1: C1-C2-C3-P4 118°; C2-C3-P4-C5 178°; C3-P4-C6-C7 83°; P4 on C6 equatorial; F9 on C8 axial; F11 on C10 axial, 0.0
2: C1-C2-C3-P4 103°; C2-C3-P4-C5 -57°; C3-P4-C6-C7 179°; P4 on C6 equatorial; F9 on C8 axial; F11 on C10 axial, 3.6
3: C1-C2-C3-P4 106°; C2-C3-P4-C5 65°; C3-P4-C6-C7 74°; P4 on C6 equatorial; F9 on C8 axial; F11 on C10 axial, 3.6
4: C1-C2-C3-P4 -96°; C2-C3-P4-C5 -163°; C3-P4-C6-C7 90°; P4 on C6 equatorial; F9 on C8 axial; F11 on C10 axial, 4.0
5: C1-C2-C3-P4 -111°; C2-C3-P4-C5 79°; C3-P4-C6-C7 -53°; P4 on C6 equatorial; F9 on C8 axial; F11 on C10 axial, 10.1

## C=CC[P@@](C)[C@H]1C[C@@H](F)[C@@H](F)CO1

1: C1-C2-C3-P4 108°; C2-C3-P4-C5 -172°; C3-P4-C6-C7 -174°; P4 on C6 equatorial; F9 on C8 equatorial; F11 on C10 axial, 0.0
2: C1-C2-C3-P4 -100°; C2-C3-P4-C5 -160°; C3-P4-C6-C7 -169°; P4 on C6 equatorial; F9 on C8 equatorial; F11 on C10 axial, 4.8
3: C1-C2-C3-P4 106°; C2-C3-P4-C5 68°; C3-P4-C6-C7 -176°; P4 on C6 equatorial; F9 on C8 equatorial; F11 on C10 axial, 7.1
4: C1-C2-C3-P4 101°; C2-C3-P4-C5 -56°; C3-P4-C6-C7 66°; P4 on C6 equatorial; F9 on C8 equatorial; F11 on C10 axial, 10.0

## C=CC[P@@](C)[C@@H]1CC[C@@H]1[N+](=O)[O-]

1: C1-C2-C3-P4 99°; C2-C3-P4-C5 -60°; C3-P4-C6-C7 174°; C8-C9-N10-O11 168°, 0.0
2: C1-C2-C3-P4 -103°; C2-C3-P4-C5 -46°; C3-P4-C6-C7 177°; C8-C9-N10-O11 -22°, 0.3
3: C1-C2-C3-P4 -112°; C2-C3-P4-C5 77°; C3-P4-C6-C7 -167°; C8-C9-N10-O11 -167°, 2.8
4: C1-C2-C3-P4 -108°; C2-C3-P4-C5 -54°; C3-P4-C6-C7 -176°; C8-C9-N10-O11 171°, 3.3
5: C1-C2-C3-P4 101°; C2-C3-P4-C5 -58°; C3-P4-C6-C7 -177°; C8-C9-N10-O11 173°, 5.1

## C=CC[P@@](C)[C@H]1CC[C@@H]1[N+](=O)[O-]

1: C1-C2-C3-P4 115°; C2-C3-P4-C5 -175°; C3-P4-C6-C7 -171°; C8-C9-N10-O11 147°, 0.0
2: C1-C2-C3-P4 101°; C2-C3-P4-C5 -57°; C3-P4-C6-C7 73°; C8-C9-N10-O11 146°, 4.3
3: C1-C2-C3-P4 111°; C2-C3-P4-C5 -176°; C3-P4-C6-C7 -164°; C8-C9-N10-O11 -35°, 5.4
4: C1-C2-C3-P4 -113°; C2-C3-P4-C5 -60°; C3-P4-C6-C7 166°; C8-C9-N10-O11 -45°, 6.2
5: C1-C2-C3-P4 -111°; C2-C3-P4-C5 76°; C3-P4-C6-C7 80°; C8-C9-N10-O11 159°, 8.0

## C=CC[P@@](C)[C@H]1CC[C@H]1[N+](=O)[O-]

1: C1-C2-C3-P4 -112°; C2-C3-P4-C5 77°; C3-P4-C6-C7 84°; C8-C9-N10-O11 21°, 0.0
2: C1-C2-C3-P4 102°; C2-C3-P4-C5 -61°; C3-P4-C6-C7 63°; C8-C9-N10-O11 -16°, 0.3
3: C1-C2-C3-P4 -109°; C2-C3-P4-C5 -54°; C3-P4-C6-C7 70°; C8-C9-N10-O11 -9°, 0.4
4: C1-C2-C3-P4 118°; C2-C3-P4-C5 -174°; C3-P4-C6-C7 90°; C8-C9-N10-O11 -161°, 1.7
5: C1-C2-C3-P4 115°; C2-C3-P4-C5 -172°; C3-P4-C6-C7 -170°; C8-C9-N10-O11 -164°, 2.3